# Calculated conformers of C#C[C@]1(S(C)(=O)=O)C[C@H](CN)CCCS1 (isolated molecules, atoms numbered as in the SMILES, hydrogens last, ±0.4 kJ/mol)

conformer	shape	ΔE (kJ/mol)
1	C2-C3-S4-C5 52°; C8-C9-C10-N11 167°; C9-C10-N11-H25 -71°	0.0
2	C2-C3-S4-C5 -56°; C8-C9-C10-N11 57°; C9-C10-N11-H25 58°	1.2
3	C2-C3-S4-C5 59°; C8-C9-C10-N11 58°; C9-C10-N11-H25 -179°	2.6
4	C2-C3-S4-C5 52°; C8-C9-C10-N11 56°; C9-C10-N11-H25 53°	2.9
5	C2-C3-S4-C5 58°; C8-C9-C10-N11 -60°; C9-C10-N11-H25 -71°	4.5